Calculated geometry (isolated molecules, Å, at the energy minimum)

29
C15H12FN
H -2.365 1.463 3.378
H -2.891 -1.838 0.701
C -0.365 1.804 -0.798
C -0.672 1.423 -2.180
H 1.345 1.997 0.476
H 1.236 -0.177 1.557
N -0.880 1.115 -3.275
C 1.523 -0.637 0.620
C 1.909 -0.480 -1.745
H -3.280 -0.791 2.910
C -1.463 1.664 1.444
H -1.592 -0.650 -1.024
C -1.759 -0.188 -0.061
C 1.852 -1.986 0.597
H -1.066 2.651 1.651
H 1.837 -2.590 1.491
C 1.548 0.132 -0.544
H 1.722 2.151 -1.238
C 2.239 -1.830 -1.789
H 2.520 -2.315 -2.712
C -1.240 1.077 0.200
C -2.491 -0.857 0.914
H 1.926 0.098 -2.658
C -2.193 0.995 2.419
C 1.145 1.579 -0.511
C 2.202 -2.556 -0.613
F 2.522 -3.861 -0.646
C -2.708 -0.270 2.155
H -0.559 2.875 -0.718
SMILES: N#C[C@H](Cc1ccc(F)cc1)c1ccccc1

27
C8H5N5O8S
O 1.222 -2.410 0.312
C -0.865 -1.479 3.040
C -0.391 2.250 -1.241
H -0.364 -1.808 -3.323
O -0.577 0.740 2.350
O -1.451 -0.722 0.830
N 0.360 1.213 -0.978
H -1.245 -1.065 3.970
O -2.329 3.492 -0.697
O -0.418 -1.226 -2.561
H 0.202 -1.664 3.164
O 2.121 0.064 -2.022
N -0.205 -2.108 -1.470
N 2.504 -1.866 0.790
C 1.232 1.077 -2.006
C -0.537 1.832 1.547
C -1.039 -0.501 1.928
H -1.369 -2.404 2.787
C -1.520 2.680 -0.383
C 0.952 -1.752 -0.803
S 0.019 3.000 -2.712
O -1.652 1.950 0.785
H -1.005 -2.007 -0.852
C 1.956 -0.861 -1.037
N 2.857 -0.987 -0.026
O 0.327 2.640 1.618
N 1.216 1.921 -3.008
SMILES: CC(=O)OC(=O)OC(=O)c1nc(Oc2nnoc2NO)ns1

27
C8H14O5
H 2.564 -2.673 -1.337
O -1.024 -1.031 1.650
C -2.373 -2.525 0.337
H -2.785 -2.841 1.287
C 0.892 -0.001 -1.807
C -1.359 -1.447 0.565
H 1.689 0.745 -1.779
H 1.487 2.256 0.061
H -1.899 -3.365 -0.166
C 0.155 0.032 -0.484
O -0.862 -0.993 -0.593
H 0.826 -0.244 0.325
C 0.476 2.372 0.461
C -0.483 1.390 -0.214
H -0.481 2.415 2.382
O 0.990 0.961 2.410
H 1.194 2.963 2.397
H -0.855 1.794 -1.158
H 0.222 0.242 -2.628
C 1.519 -1.334 -2.111
O 2.183 -1.835 -1.049
H 0.165 3.395 0.238
O 1.469 -1.899 -3.171
C 0.517 2.220 1.976
H -1.351 1.247 0.432
H 0.289 0.309 2.291
H -3.161 -2.154 -0.315
SMILES: CC(=O)O[C@H](CCCO)CC(=O)O

55
C20H31N3O
H 2.672 3.472 -6.509
C 0.185 3.913 -3.590
H -2.325 -1.325 1.857
C 1.060 -0.786 4.145
H 1.175 2.031 -1.673
C 1.223 4.763 -5.593
C 0.325 4.916 -4.540
C 0.805 1.665 -2.636
N -0.593 1.301 -2.444
C 0.366 -0.474 5.471
H 1.804 -1.564 4.311
C -0.814 0.296 -1.409
H -0.729 -0.465 3.054
C 1.834 2.597 -4.736
H -0.233 -1.419 -2.635
H -3.696 -0.927 0.043
H 1.900 -2.790 0.873
H 0.178 -2.355 6.231
C -0.526 -1.918 0.869
H -0.266 5.818 -4.460
H -0.976 0.971 -3.324
N 0.523 -1.566 1.849
C -2.313 0.072 -1.255
H -2.760 1.016 -0.936
H 1.330 5.545 -6.333
C -0.084 -1.006 -1.643
H -1.832 -2.963 5.253
H -0.893 -2.928 1.102
N -0.434 -1.598 5.952
C 1.255 -1.230 -1.008
H -0.520 4.020 -2.776
H 1.600 -0.460 -0.332
H -0.427 0.730 -0.482
O -0.667 -2.407 3.705
H -2.743 -0.164 -2.233
H 1.563 0.096 3.745
H -2.049 -1.274 4.722
C 0.010 -1.266 3.155
H 2.420 1.691 -4.816
C -2.653 -1.036 -0.256
H -1.447 0.027 1.176
H 0.065 -3.048 -0.912
C -1.757 -1.003 0.985
C 0.943 2.743 -3.677
H 2.029 -1.739 -1.565
C 1.977 3.601 -5.691
C 1.544 -2.612 1.883
H -2.571 -2.013 -0.735
H 1.442 0.817 -2.913
H -0.310 0.376 5.342
C -1.317 -2.066 4.922
C 0.071 -2.032 -0.541
H 1.088 -0.199 6.238
H 2.393 -2.291 2.479
H 1.156 -3.552 2.291
SMILES: CN([C@H]1CCC[C@H](NCc2ccccc2)[C@H]2C[C@H]21)[C@@H]1CCNCO1

55
C20H31N3O
C 0.901 1.383 -0.795
C -4.208 -3.513 0.051
H -1.898 2.056 1.393
C 5.697 1.223 0.259
H -3.272 0.427 0.491
C -4.830 -1.805 1.613
C -5.160 -2.776 2.549
H 0.874 2.084 -1.641
C -3.963 -1.097 -0.652
H -0.843 -0.021 -2.336
C -4.540 -4.493 0.984
H 4.434 2.887 0.812
H 2.185 3.826 -0.462
C 4.966 2.304 -1.760
H -4.835 -0.486 -0.890
H -0.216 -2.233 -0.321
C 4.360 1.804 0.729
H 0.132 -1.431 -2.652
H -1.938 -1.539 1.074
N 5.856 1.332 -1.200
H 1.846 0.007 -2.168
H -3.835 -3.802 -0.924
C -0.169 -0.738 -1.864
C 1.840 3.235 0.393
C -0.727 0.218 0.786
H 0.797 3.473 0.577
H 4.087 1.416 1.709
C -0.936 -1.578 -0.822
H -0.190 1.945 2.022
H 0.177 -0.226 1.189
C -5.014 -4.126 2.236
H -4.424 -5.538 0.732
H 2.410 3.515 1.276
H 5.202 3.279 -1.325
C -0.458 1.362 -0.131
H -5.268 -4.882 2.965
C 3.283 1.433 -0.275
H -3.660 -1.582 -1.580
H 5.761 0.170 0.532
N -2.906 -0.180 -0.232
H 6.521 1.736 0.757
C -4.347 -2.162 0.353
H -4.945 -0.758 1.866
O 3.582 2.012 -1.561
N 1.957 1.799 0.142
H 5.102 2.359 -2.837
H 5.691 0.439 -1.640
C 1.114 -0.037 -1.360
H 3.298 0.348 -0.394
C -1.696 -0.818 0.282
H -1.266 1.513 -0.833
H 1.543 -0.663 -0.574
H -5.532 -2.484 3.521
H -1.626 -2.245 -1.345
C -0.911 1.627 1.283
SMILES: CN([C@H]1CCC[C@H](NCc2ccccc2)[C@@H]2C[C@H]21)[C@@H]1CCNCO1

17
C5H11Cl
C -1.000 0.821 0.507
H -1.564 -0.030 2.415
H 0.525 -0.618 1.015
H 2.451 -1.389 -0.489
H 1.314 -1.769 -1.792
C 1.920 -0.978 -1.346
Cl 2.052 1.487 -0.255
H 2.650 -0.642 -2.078
C -2.039 0.313 1.496
H 0.522 0.602 -1.770
C 1.022 0.159 -0.910
H -0.465 1.671 0.930
H -1.496 1.183 -0.398
H -2.600 -0.524 1.079
C -0.002 -0.261 0.126
H -2.750 1.094 1.760
H -0.541 -1.119 -0.289
SMILES: CCC[C@H](C)Cl